Calculated conformers (gas phase, atoms numbered as in the SMILES, hydrogens last, machine-learned potential, ±0.1 kcal/mol)

C[Si](C)(C)C[C@](N)(O)C=O

| conformer | shape | ΔE (kcal/mol) |
| --- | --- | --- |
| 1 | C1-Si2-C5-C6 78°; Si2-C5-C6-N7 82°; C5-C6-N7-H22 -51°; C5-C6-O8-H24 -118°; C5-C6-C9-O10 118°; hydrogen bond O8-H···O10 2.02 Å | 0.00 |
| 2 | C1-Si2-C5-C6 -52°; Si2-C5-C6-N7 -172°; C5-C6-N7-H22 -47°; C5-C6-O8-H24 -126°; C5-C6-C9-O10 122°; hydrogen bond O8-H···O10 2.03 Å | 0.95 |
| 3 | C1-Si2-C5-C6 -51°; Si2-C5-C6-N7 -42°; C5-C6-N7-H22 -167°; C5-C6-O8-H24 -113°; C5-C6-C9-O10 113°; hydrogen bond O8-H···O10 2.01 Å | 1.35 |
| 4 | C1-Si2-C5-C6 -74°; Si2-C5-C6-N7 -69°; C5-C6-N7-H22 -18°; C5-C6-O8-H24 150°; C5-C6-C9-O10 -111°; hydrogen bond N7-H···O10 2.18 Å | 2.45 |
| 5 | C1-Si2-C5-C6 48°; Si2-C5-C6-N7 54°; C5-C6-N7-H22 24°; C5-C6-O8-H24 107°; C5-C6-C9-O10 -116° | 2.69 |

Cc1cccc(/C=C\B(O)O)c1

| conformer | shape | ΔE (kcal/mol) |
| --- | --- | --- |
| 1 | C5-C6-C7-C8 -134°; C7-C8-B9-O10 14°; C8-B9-O10-H21 -5°; C8-B9-O11-H22 -178° | 0.00 |
| 2 | C5-C6-C7-C8 -49°; C7-C8-B9-O10 -11°; C8-B9-O10-H21 5°; C8-B9-O11-H22 178° | 0.12 |
| 3 | C5-C6-C7-C8 -136°; C7-C8-B9-O10 20°; C8-B9-O10-H21 -4°; C8-B9-O11-H22 2° | 2.21 |

CC(=O)O[C@H](Cc1ccc(Cl)cc1)[S@@](C)=O

| conformer | shape | ΔE (kcal/mol) |
| --- | --- | --- |
| 1 | C1-C2-O4-C5 175°; C2-O4-C5-C6 -130°; O4-C5-C6-C7 62°; C5-C6-C7-C8 -97°; O4-C5-S14-C15 -50° | 0.00 |
| 2 | C1-C2-O4-C5 179°; C2-O4-C5-C6 -88°; O4-C5-C6-C7 176°; C5-C6-C7-C8 -80°; O4-C5-S14-C15 -45° | 0.43 |
| 3 | C1-C2-O4-C5 -167°; C2-O4-C5-C6 -162°; O4-C5-C6-C7 179°; C5-C6-C7-C8 -75°; O4-C5-S14-C15 -127° | 0.51 |
| 4 | C1-C2-O4-C5 178°; C2-O4-C5-C6 -123°; O4-C5-C6-C7 70°; C5-C6-C7-C8 81°; O4-C5-S14-C15 63° | 0.89 |
| 5 | C1-C2-O4-C5 -179°; C2-O4-C5-C6 -83°; O4-C5-C6-C7 -53°; C5-C6-C7-C8 -101°; O4-C5-S14-C15 42° | 2.08 |

CO[C@H]1CN(CO)CCO1

| conformer | shape | ΔE (kcal/mol) |
| --- | --- | --- |
| 1 | C1-O2-C3-C4 174°; C4-N5-C6-O7 -168°; N5-C6-O7-H19 55°; O2 on C3 equatorial; C6 on N5 equatorial | 0.00 |
| 2 | C1-O2-C3-C4 174°; C4-N5-C6-O7 60°; N5-C6-O7-H19 75°; O2 on C3 equatorial; C6 on N5 equatorial | 0.28 |
| 3 | C1-O2-C3-C4 175°; C4-N5-C6-O7 64°; N5-C6-O7-H19 -174°; O2 on C3 equatorial; C6 on N5 equatorial | 1.08 |
| 4 | C1-O2-C3-C4 -62°; C4-N5-C6-O7 -168°; N5-C6-O7-H19 54°; O2 on C3 equatorial; C6 on N5 equatorial | 2.61 |
| 5 | C1-O2-C3-C4 -62°; C4-N5-C6-O7 61°; N5-C6-O7-H19 79°; O2 on C3 equatorial; C6 on N5 equatorial | 2.69 |

OCc1nccc(-c2ccco2)n1

| conformer | shape | ΔE (kcal/mol) |
| --- | --- | --- |
| 1 | H14-O1-C2-C3 -1°; O1-C2-C3-N4 1°; C6-C7-C8-C9 180°; hydrogen bond O1-H···N4 2.01 Å | 0.00 |
| 2 | H14-O1-C2-C3 0°; O1-C2-C3-N4 -179°; C6-C7-C8-C9 -179°; hydrogen bond O1-H···N13 2.01 Å | 0.19 |
| 3 | H14-O1-C2-C3 0°; O1-C2-C3-N4 180°; C6-C7-C8-C9 0°; hydrogen bond O1-H···N13 2.01 Å | 2.37 |
| 4 | H14-O1-C2-C3 1°; O1-C2-C3-N4 -1°; C6-C7-C8-C9 0°; hydrogen bond O1-H···N4 2.02 Å | 2.59 |
| 5 | H14-O1-C2-C3 177°; O1-C2-C3-N4 -95°; C6-C7-C8-C9 177° | 5.40 |

C1CC[C@H]2SCC[C@H]2COC1

| conformer | shape | ΔE (kcal/mol) |
| --- | --- | --- |
| 1 | differs in other angles | 0.00 |
| 2 | differs in other angles | 0.58 |
| 3 | differs in other angles | 1.51 |
| 4 | differs in other angles | 2.44 |
| 5 | differs in other angles | 3.21 |